# Conformers (computed, isolated molecules, atoms numbered as in the SMILES, hydrogens last, ±0.4 kJ/mol)

## C=C[C@@]1(NC(=O)C2CCCOCCC2)CCN[C@@H]2CCC[C@@H]21

conformer: shape | energy above the lowest (kJ/mol)
1: C1-C2-C3-N4 -112°; C2-C3-N4-C5 -65°; C3-N4-C5-O6 -1°; N4-C5-C7-C8 -144°; C2 on C3 axial; N4 on C3 equatorial; C19 on C18 equatorial; C21 on C22 axial | 0.0
2: C1-C2-C3-N4 114°; C2-C3-N4-C5 58°; C3-N4-C5-O6 8°; N4-C5-C7-C8 -140°; C2 on C3 axial; N4 on C3 equatorial; C19 on C18 equatorial; C21 on C22 axial | 4.1
3: C1-C2-C3-N4 -109°; C2-C3-N4-C5 -60°; C3-N4-C5-O6 -8°; N4-C5-C7-C8 137°; C2 on C3 axial; N4 on C3 equatorial; C19 on C18 equatorial; C21 on C22 axial | 6.6
4: C1-C2-C3-N4 115°; C2-C3-N4-C5 58°; C3-N4-C5-O6 5°; N4-C5-C7-C8 100°; C2 on C3 axial; N4 on C3 equatorial; C19 on C18 equatorial; C21 on C22 axial | 17.3
5: C1-C2-C3-N4 108°; C2-C3-N4-C5 158°; C3-N4-C5-O6 -6°; N4-C5-C7-C8 150°; C2 on C3 axial; N4 on C3 equatorial; C19 on C18 equatorial; C21 on C22 axial | 17.7

## C=C[C@@]1(NC(=O)C2CCCOCCC2)CCN[C@@H]2CCC[C@H]21

1: C1-C2-C3-N4 -107°; C2-C3-N4-C5 -179°; C3-N4-C5-O6 9°; N4-C5-C7-C8 -145°; C2 on C3 axial; N4 on C3 equatorial; C19 on C18 equatorial; C21 on C22 equatorial | 0.0
2: C1-C2-C3-N4 -107°; C2-C3-N4-C5 62°; C3-N4-C5-O6 12°; N4-C5-C7-C8 -150°; C2 on C3 axial; N4 on C3 equatorial; C19 on C18 equatorial; C21 on C22 equatorial | 2.5
3: C1-C2-C3-N4 20°; C2-C3-N4-C5 66°; C3-N4-C5-O6 1°; N4-C5-C7-C8 102°; C2 on C3 axial; N4 on C3 equatorial; C19 on C18 equatorial; C21 on C22 equatorial | 3.9
4: C1-C2-C3-N4 27°; C2-C3-N4-C5 -176°; C3-N4-C5-O6 4°; N4-C5-C7-C8 38°; C2 on C3 axial; N4 on C3 equatorial; C19 on C18 equatorial; C21 on C22 equatorial | 6.3
5: C1-C2-C3-N4 -106°; C2-C3-N4-C5 67°; C3-N4-C5-O6 6°; N4-C5-C7-C8 122°; C2 on C3 axial; N4 on C3 equatorial; C19 on C18 equatorial; C21 on C22 equatorial | 7.9

## C=C[C@@]1(NC(=O)C2CCCOCCC2)CCN[C@H]2CCC[C@@H]21

1: C1-C2-C3-N4 135°; C2-C3-N4-C5 62°; C3-N4-C5-O6 3°; N4-C5-C7-C8 85°; C2 on C3 equatorial; N4 on C3 axial; C19 on C18 equatorial; C21 on C22 equatorial | 0.0
2: C1-C2-C3-N4 135°; C2-C3-N4-C5 64°; C3-N4-C5-O6 -1°; N4-C5-C7-C8 147°; C2 on C3 equatorial; N4 on C3 axial; C19 on C18 equatorial; C21 on C22 equatorial | 0.2
3: C1-C2-C3-N4 -127°; C2-C3-N4-C5 61°; C3-N4-C5-O6 6°; N4-C5-C7-C8 -150°; C2 on C3 equatorial; N4 on C3 axial; C19 on C18 equatorial; C21 on C22 equatorial | 3.4
4: C1-C2-C3-N4 14°; C2-C3-N4-C5 67°; C3-N4-C5-O6 175°; N4-C5-C7-C8 -126°; C2 on C3 equatorial; N4 on C3 axial; C19 on C18 equatorial; C21 on C22 equatorial | 4.2
5: C1-C2-C3-N4 -117°; C2-C3-N4-C5 -38°; C3-N4-C5-O6 -10°; N4-C5-C7-C8 150°; C2 on C3 equatorial; N4 on C3 axial; C19 on C18 equatorial; C21 on C22 equatorial | 5.4